## Acidities of C#CN1CCOC(C=C)C1, computed (isolated molecules, 298.15 K, from a machine-learned potential, ±0.5 kcal/mol)

| ion formed | atom | deprotonation enthalpy (kcal/mol) |
| --- | --- | --- |
| [C-]#CN1CCOC(C=C)C1 | C | 377.3 |